Conformers, computed (isolated molecules, atoms numbered as in the SMILES, hydrogens last, machine-learned potential, ±0.4 kJ/mol)

C#CCCC(=O)/N=C/C(N)=O:

{"conformer": "1", "shape": "C2-C3-C4-C5 -179°; C3-C4-C5-O6 5°; C4-C5-N7-C8 130°; N7-C8-C9-N10 1°; C8-C9-N10-H18 -1°", "energy_above_the_lowest_kj_per_mol": 0.00}
{"conformer": "2", "shape": "C2-C3-C4-C5 57°; C3-C4-C5-O6 -139°; C4-C5-N7-C8 -122°; N7-C8-C9-N10 -1°; C8-C9-N10-H18 176°", "energy_above_the_lowest_kj_per_mol": 0.52}
{"conformer": "3", "shape": "C2-C3-C4-C5 -69°; C3-C4-C5-O6 -24°; C4-C5-N7-C8 -126°; N7-C8-C9-N10 0°; C8-C9-N10-H18 178°", "energy_above_the_lowest_kj_per_mol": 1.30}
{"conformer": "4", "shape": "C2-C3-C4-C5 -180°; C3-C4-C5-O6 0°; C4-C5-N7-C8 -180°; N7-C8-C9-N10 0°; C8-C9-N10-H18 -1°", "energy_above_the_lowest_kj_per_mol": 5.26}

CN[C@H](C)c1conn1:

{"conformer": "1", "shape": "C1-N2-C3-C4 -177°; N2-C3-C5-C6 -120°", "energy_above_the_lowest_kj_per_mol": 0.00}
{"conformer": "2", "shape": "C1-N2-C3-C4 -63°; N2-C3-C5-C6 21°", "energy_above_the_lowest_kj_per_mol": 2.40}
{"conformer": "3", "shape": "C1-N2-C3-C4 -175°; N2-C3-C5-C6 97°", "energy_above_the_lowest_kj_per_mol": 5.59}
{"conformer": "4", "shape": "C1-N2-C3-C4 -72°; N2-C3-C5-C6 -109°", "energy_above_the_lowest_kj_per_mol": 9.56}

N#C[C@H](N)C(=O)NCN:

{"conformer": "1", "shape": "C2-C3-N4-H11 74°; C2-C3-C5-O6 -40°; C3-C5-N7-C8 176°; C5-N7-C8-N9 -69°; N7-C8-N9-H16 -58°", "energy_above_the_lowest_kj_per_mol": 0.00}
{"conformer": "2", "shape": "C2-C3-N4-H11 76°; C2-C3-C5-O6 -38°; C3-C5-N7-C8 178°; C5-N7-C8-N9 69°; N7-C8-N9-H16 58°", "energy_above_the_lowest_kj_per_mol": 0.03}
{"conformer": "3", "shape": "C2-C3-N4-H11 160°; C2-C3-C5-O6 -82°; C3-C5-N7-C8 -178°; C5-N7-C8-N9 -70°; N7-C8-N9-H16 -58°", "energy_above_the_lowest_kj_per_mol": 4.19}
{"conformer": "4", "shape": "C2-C3-N4-H11 73°; C2-C3-C5-O6 -42°; C3-C5-N7-C8 171°; C5-N7-C8-N9 -74°; N7-C8-N9-H16 -166°", "energy_above_the_lowest_kj_per_mol": 5.25}
{"conformer": "5", "shape": "C2-C3-N4-H11 72°; C2-C3-C5-O6 -30°; C3-C5-N7-C8 -176°; C5-N7-C8-N9 75°; N7-C8-N9-H16 168°", "energy_above_the_lowest_kj_per_mol": 5.45}

CO[C@H]1O[C@H]1C(C)C:

{"conformer": "1", "shape": "C1-O2-C3-O4 78°; O4-C5-C6-C7 162°", "energy_above_the_lowest_kj_per_mol": 0.00}
{"conformer": "2", "shape": "C1-O2-C3-O4 77°; O4-C5-C6-C7 145°", "energy_above_the_lowest_kj_per_mol": 9.49}
{"conformer": "3", "shape": "C1-O2-C3-O4 -174°; O4-C5-C6-C7 168°", "energy_above_the_lowest_kj_per_mol": 10.10}
{"conformer": "4", "shape": "C1-O2-C3-O4 77°; O4-C5-C6-C7 -5°", "energy_above_the_lowest_kj_per_mol": 11.48}

CO[C@H]1O[C@@H]1C(C)C:

{"conformer": "1", "shape": "C1-O2-C3-O4 78°; O4-C5-C6-C7 73°", "energy_above_the_lowest_kj_per_mol": 0.00}
{"conformer": "2", "shape": "C1-O2-C3-O4 78°; O4-C5-C6-C7 -53°", "energy_above_the_lowest_kj_per_mol": 2.72}
{"conformer": "3", "shape": "C1-O2-C3-O4 80°; O4-C5-C6-C7 -45°", "energy_above_the_lowest_kj_per_mol": 2.95}
{"conformer": "4", "shape": "C1-O2-C3-O4 -164°; O4-C5-C6-C7 -165°", "energy_above_the_lowest_kj_per_mol": 9.96}
{"conformer": "5", "shape": "C1-O2-C3-O4 -164°; O4-C5-C6-C7 71°", "energy_above_the_lowest_kj_per_mol": 13.24}

CC(=O)/C=C\ON=O:

{"conformer": "1", "shape": "C1-C2-C4-C5 0°; C4-C5-O6-N7 180°; C5-O6-N7-O8 -180°", "energy_above_the_lowest_kj_per_mol": 0.00}
{"conformer": "2", "shape": "C1-C2-C4-C5 -179°; C4-C5-O6-N7 180°; C5-O6-N7-O8 180°", "energy_above_the_lowest_kj_per_mol": 7.96}